Calculated bond dissociation enthalpies (gas phase, 298.15 K, ±0.5 kcal/mol)

C=C(C)C1C(=O)NC1CO:

bond: radicals formed, bond dissociation enthalpy (kcal/mol)
C-H: [CH]=C(C)C1C(=O)NC1CO + hydrogen atom ([H]), 112.7
N-H: C=C(C)C1C(=O)[N]C1CO + hydrogen atom ([H]), 108.0
O-H: C=C(C)C1C(=O)NC1C[O] + hydrogen atom ([H]), 106.3
C-C: C=[C]C + O=C1[CH]C(CO)N1, 99.7
C-C: C=[C]C1C(=O)NC1CO + methyl radical ([CH3]), 99.0
C-H: C=C(C)C1[C](CO)NC1=O + hydrogen atom ([H]), 98.6
C-O: [CH2]C1NC(=O)C1C(=C)C + hydroxyl radical ([OH]), 94.0
C-H: C=C(C)C1C(=O)NC1[CH]O + hydrogen atom ([H]), 93.5
C-H: [CH2]C(=C)C1C(=O)NC1CO + hydrogen atom ([H]), 89.1
C-C: C=C(C)C1[CH]NC1=O + [CH2]O, 87.2
C-H: C=C(C)[C]1C(=O)NC1CO + hydrogen atom ([H]), 85.6

C=C(C)C1C(=O)NC1N(C)C:

C-H: [CH]=C(C)C1C(=O)NC1N(C)C + hydrogen atom ([H]), 112.3
N-H: C=C(C)C1C(=O)[N]C1N(C)C + hydrogen atom ([H]), 107.7
C-C: C=[C]C + CN(C)C1[CH]C(=O)N1, 99.0
C-C: C=[C]C1C(=O)NC1N(C)C + methyl radical ([CH3]), 98.8
C-H: C=C(C)C1[C](N(C)C)NC1=O + hydrogen atom ([H]), 93.4
C-H: [CH2]N(C)C1NC(=O)C1C(=C)C + hydrogen atom ([H]), 92.8
C-H: [CH2]C(=C)C1C(=O)NC1N(C)C + hydrogen atom ([H]), 89.0
C-H: C=C(C)[C]1C(=O)NC1N(C)C + hydrogen atom ([H]), 84.3
C-N: C=C(C)C1[CH]NC1=O + C[N]C, 82.3
C-N: C=C(C)C1C(=O)NC1[N]C + methyl radical ([CH3]), 78.7